# Computed vibrations (isolated molecules, harmonic)

## C=C/C=C/c1nc(C#N)nnc1S(N)(=O)=O, C8H7N5O2S

Vibrational wavenumbers, cm⁻¹: 33, 46, 54, 70, 117, 120, 159, 168, 184, 236, 250, 269, 288, 311, 339, 397, 446, 486, 500, 501, 519, 539, 592, 611, 635, 646, 690, 712, 782, 823, 885, 912, 951, 966, 984, 1026, 1038, 1080, 1097, 1114, 1204, 1213, 1250, 1283, 1319, 1337, 1360, 1409, 1427, 1462, 1521, 1546, 1602, 1644, 1679, 2299, 3152, 3168, 3177, 3210, 3251, 3539, 3650
Zero-point energy: 4.233 eV
Entropy at 298.15 K (vibrations below 60 cm^-1 counted as 60): 521.9 J/(mol K)
Rotational constants (GHz): 0.469, 0.430, 0.235

## C=CC/C(=N\O)c1ccc(OC)o1, C9H11NO3

Vibrational wavenumbers, cm⁻¹: 21, 33, 73, 82, 128, 136, 199, 215, 258, 279, 292, 327, 364, 409, 424, 455, 572, 577, 635, 659, 677, 689, 758, 797, 852, 901, 936, 941, 962, 979, 990, 1024, 1035, 1091, 1111, 1148, 1189, 1215, 1248, 1255, 1305, 1315, 1322, 1335, 1417, 1419, 1457, 1475, 1486, 1502, 1516, 1605, 1652, 1669, 1692, 3033, 3076, 3104, 3134, 3144, 3170, 3174, 3238, 3270, 3283, 3847
Zero-point energy: 5.181 eV
Entropy at 298.15 K (vibrations below 60 cm^-1 counted as 60): 476.7 J/(mol K)
Rotational constants (GHz): 1.428, 0.472, 0.373